Relaxed molecules: calculated positions (Å); atoms in no particular order

Positions:
O1 2.006 1.736 -1.634
C2 -1.231 -0.654 1.385
H3 2.204 -0.233 -1.934
C4 0.463 0.083 -0.724
H5 1.314 2.381 -1.473
H6 -1.215 -0.343 -1.988
C7 0.079 -0.246 1.643
C8 -0.845 -0.319 -0.971
C9 0.912 0.119 0.597
H10 -2.707 -0.995 -0.140
H11 0.447 -0.218 2.659
S12 -2.345 -1.142 2.661
C13 1.383 0.477 -1.848
H14 -1.530 -0.869 3.684
C15 -1.691 -0.688 0.071
H16 0.833 0.467 -2.792
H17 1.924 0.442 0.804

Bonds of each atom but hydrogen, with their lengths:
O1: H5 0.960, C13 1.421
C2: C7 1.396, S12 1.763, C15 1.393
C4: C8 1.390, C9 1.396, C13 1.505
C7: C2 1.396, C9 1.386, H11 1.081
C8: C4 1.390, H6 1.082, C15 1.392
C9: C4 1.396, C7 1.386, H17 1.082
S12: C2 1.763, H14 1.336
C13: O1 1.421, H3 1.089, C4 1.505, H16 1.093
C15: C2 1.393, C8 1.392, H10 1.082

Aromatic bonds: C2:C7, C2:C15, C4:C8, C4:C9, C7:C9, C8:C15

SMILES: OCc1ccc(S)cc1

Atoms in the order of the SMILES: O1, C13, C4, C9, C7, C2, S12, C15, C8


Positions:
C1 -2.713 -0.023 -2.362
N2 3.589 0.343 1.479
C3 -2.256 -0.202 -0.940
H4 -2.869 -1.006 -2.802
O5 -2.996 -0.517 -0.037
H6 0.765 -0.425 2.871
O7 4.139 -0.571 0.901
C8 1.477 -0.150 2.101
H9 -1.032 -0.430 1.278
C10 -0.325 -0.152 0.508
N11 2.683 -0.021 2.525
H12 1.671 0.305 -0.028
C13 0.983 0.028 0.760
N14 -0.900 -0.002 -0.730
H15 -1.998 0.525 -2.971
H16 -3.665 0.500 -2.356
O17 3.769 1.531 1.310
H18 -0.322 0.263 -1.508

Bonds of each atom but hydrogen, with their lengths:
C1: C3 1.504, H4 1.088, H15 1.087, H16 1.086
N2: O7 1.213, N11 1.431, O17 1.213
C3: C1 1.504, O5 1.209, N14 1.387
O5: C3 1.209
O7: N2 1.213
C8: H6 1.084, N11 1.285, C13 1.440
C10: H9 1.082, C13 1.344, N14 1.373
N11: N2 1.431, C8 1.285
C13: C8 1.440, C10 1.344, H12 1.082
N14: C3 1.387, C10 1.373, H18 1.005
O17: N2 1.213

Double bonds: N2=O7, C3=O5, C8=N11, C10=C13

SMILES: CC(=O)N/C=C/C=N\[N+](=O)[O-]

Atoms in the order of the SMILES: C1, C3, O5, N14, C10, C13, C8, N11, N2, O7, O17


Positions:
H1 3.376 -2.312 1.376
C2 -2.012 1.921 0.224
H3 4.036 -1.855 -1.310
C4 -2.846 2.376 -2.095
H5 -1.828 -1.867 -0.525
H6 -1.281 -0.992 2.959
C7 -1.889 -0.809 -0.316
H8 1.008 0.367 -0.306
H9 -2.666 -0.302 -2.253
C10 -1.556 1.037 1.192
H11 2.845 -1.033 2.489
F12 -3.845 1.867 -2.824
C13 -2.404 1.431 -1.017
C14 -0.927 -1.259 1.967
C15 2.719 -1.453 1.492
C16 -1.482 -0.330 0.927
H17 1.610 1.376 1.025
C18 -2.351 0.069 -1.288
O19 0.505 -1.107 2.060
F20 -1.846 2.649 -2.947
H21 3.520 -0.361 -2.093
H22 -2.067 2.979 0.431
C23 3.281 -1.069 -1.300
F24 -3.266 3.545 -1.602
H25 2.132 1.699 -0.629
S26 0.813 -3.050 0.283
H27 -1.246 1.411 2.159
H28 -1.163 -2.297 1.747
C29 1.303 -1.865 1.300
C30 1.873 0.910 0.077
P31 3.349 -0.162 0.289
H32 2.304 -1.511 -1.494

Bonds of each atom but hydrogen, with their lengths:
C2: C10 1.388, C13 1.391, H22 1.079
C4: F12 1.337, C13 1.500, F20 1.342, F24 1.336
C7: H5 1.080, C16 1.393, C18 1.389
C10: C2 1.388, C16 1.394, H27 1.082
F12: C4 1.337
C13: C2 1.391, C4 1.500, C18 1.390
C14: H6 1.087, C16 1.501, O19 1.443, H28 1.087
C15: H1 1.088, H11 1.089, C29 1.487, P31 1.874
C16: C7 1.393, C10 1.394, C14 1.501
C18: C7 1.389, H9 1.081, C13 1.390
O19: C14 1.443, C29 1.338
F20: C4 1.342
C23: H3 1.090, H21 1.090, P31 1.831, H32 1.090
F24: C4 1.336
S26: C29 1.637
C29: C15 1.487, O19 1.338, S26 1.637
C30: H8 1.091, H17 1.089, H25 1.090, P31 1.836
P31: C15 1.874, C23 1.831, C30 1.836

Double bond: S26=C29
Aromatic bonds: C2:C10, C2:C13, C7:C16, C7:C18, C10:C16, C13:C18

SMILES: CP(C)CC(=S)OCc1ccc(C(F)(F)F)cc1

Atoms in the order of the SMILES: C30, P31, C23, C15, C29, S26, O19, C14, C16, C10, C2, C13, C4, F24, F12, F20, C18, C7